**Geometry, computed (gas phase, Å, at the energy minimum)**

30
C10H17NOS
H -0.9325 1.1453 -1.7455
H -0.4746 2.2985 0.6199
H -1.8357 -1.4623 3.2136
C 0.3152 -1.6901 2.8622
C -1.2549 1.5875 0.3329
H 0.2912 -2.7766 2.8611
C 0.0809 -0.9705 1.5199
H -0.6222 -1.5481 0.9192
H 1.2332 -1.3427 3.3349
H -2.5379 0.1410 1.2810
C -1.7661 0.8590 1.5765
H 1.1176 -0.1756 -5.2235
H -2.0712 2.1832 -0.0763
C -0.6571 0.1339 2.2938
O 1.1090 1.6607 -3.2831
H 1.4053 -1.2048 -2.0083
C -0.9125 -0.9131 3.4000
H -1.2497 -0.2821 -0.7850
C 0.7857 0.4374 -0.8208
H 1.2795 1.4092 -0.8263
C -0.7258 0.6760 -0.7829
H -2.2425 1.5754 2.2498
H 2.7812 0.0317 -4.6940
H 1.8726 -1.4064 -4.1898
N 1.1592 -0.2325 -2.0562
C 1.8032 -0.3406 -4.3962
S 1.5204 -0.5228 0.5520
H 0.0931 0.8462 2.6481
C 1.3277 0.4624 -3.2112
H -0.8922 -0.5795 4.4344
SMILES: CC(=O)N[C@H]1CCC[C@H]2CC[C@@H]2S1

30
C10H17NOS
H -1.6422 -0.3574 0.5813
N -0.1843 1.6355 1.1150
C -0.7505 -1.9037 -0.6236
H -0.1820 -2.8268 -0.4709
H -0.5256 -0.0835 -1.7548
C 1.4704 -0.7183 -1.2371
H 0.7374 -2.6382 -2.8695
C 0.5185 -1.5727 -2.9399
H -1.5426 -1.9139 1.3609
C 1.7954 -0.7209 -2.7437
H -1.9086 3.5010 1.0121
H -0.0845 -1.3869 -3.8252
S 1.8855 0.7588 -0.3110
H -0.0090 -0.7192 2.5480
H 1.6711 0.2751 -3.1665
H -0.3429 2.0840 0.2303
H 1.9215 -1.5916 -0.7633
C 0.8425 0.6056 1.1769
H 2.7521 -1.1333 -3.0522
C -0.9908 -1.2232 0.7216
C -1.6480 3.3320 2.0547
H -2.5511 3.1584 2.6335
C 0.0045 -1.0257 -1.5885
O -0.4503 1.7176 3.3539
H -1.1639 4.2233 2.4496
H 1.0524 -1.5264 1.4122
C -0.7167 2.1613 2.2490
H 1.4948 0.8649 2.0108
C 0.2582 -0.7811 1.4924
H -1.7112 -2.1948 -1.0559
SMILES: CC(=O)N[C@H]1CCC[C@@H]2CC[C@H]2S1